Calculated bond strengths (isolated molecules, 298.15 K, ±1.9 kJ/mol)

CSc1cccs1:

bond,radicals formed,bond dissociation enthalpy (kJ/mol)
C-S,[CH3] + [S]c1cccs1,258.7
C-S,C[S] + [c]1cccs1,380.2
C-H,[CH2]Sc1cccs1 + [H],395.8
C-H,CSc1[c]ccs1 + [H],485.6
C-H,CSc1c[c]cs1 + [H],481.8
C-H,CSc1cc[c]s1 + [H],487.7

CNc1ncncn1:

bond,radicals formed,bond dissociation enthalpy (kJ/mol)
C-N,[CH3] + [NH]c1ncncn1,385.0
C-N,C[NH] + [c]1ncncn1,466.4
C-H,[CH2]Nc1ncncn1 + [H],388.5
N-H,C[N]c1ncncn1 + [H],443.4
C-H,CNc1n[c]ncn1 + [H],449.2

C=CCC(C)N(C)C:

bond,radicals formed,bond dissociation enthalpy (kJ/mol)
C-C,[CH]=C + [CH2]C(C)N(C)C,418.4
C-C,[CH2]C=C + C[CH]N(C)C,274.7
C-C,C=CC[CH]N(C)C + [CH3],336.7
C-N,C=CC[CH]C + C[N]C,323.3
C-N,C=CCC(C)[N]C + [CH3],319.3
C-H,[CH]=CCC(C)N(C)C + [H],463.3
C-H,C=[C]CC(C)N(C)C + [H],450.4
C-H,C=C[CH]C(C)N(C)C + [H],354.5
C-H,C=CC[C](C)N(C)C + [H],383.0
C-H,[CH2]C(CC=C)N(C)C + [H],424.9
C-H,[CH2]N(C)C(C)CC=C + [H],381.2